**Bond dissociation enthalpies, calculated (isolated molecules, 298.15 K, ±0.5 kcal/mol)**

CC(=O)OCSC[N+](=O)[O-]

bond: radicals formed | bond dissociation enthalpy (kcal/mol)
C-C: methyl radical, [CH3] + O=[C]OCSC[N+](=O)[O-] | 96.2
C-O: acetyl radical, C[C]=O + [O]CSC[N+](=O)[O-] | 99.5
C-O: CC([O])=O + [CH2]SC[N+](=O)[O-] | 83.3
C-S: [CH2]OC(C)=O + O=[N+]([O-])C[S] | 75.6
C-S: CC(=O)OC[S] + [CH2][N+](=O)[O-] | 72.9
C-H: [CH2]C(=O)OCSC[N+](=O)[O-] + hydrogen atom, [H] | 98.6
C-H: CC(=O)O[CH]SC[N+](=O)[O-] + hydrogen atom, [H] | 96.9
C-H: CC(=O)OCS[CH][N+](=O)[O-] + hydrogen atom, [H] | 93.4
C-N: [CH2]SCOC(C)=O + O=[N+][O-] | 53.6

CC(=O)OCSCc1ccc([N+](=O)[O-])cc1

C-C: methyl radical, [CH3] + O=[C]OCSCc1ccc([N+](=O)[O-])cc1 | 95.5
C-O: acetyl radical, C[C]=O + [O]CSCc1ccc([N+](=O)[O-])cc1 | 98.5
C-O: CC([O])=O + [CH2]SCc1ccc([N+](=O)[O-])cc1 | 82.8
C-S: [CH2]OC(C)=O + O=[N+]([O-])c1ccc(C[S])cc1 | 75.7
C-S: CC(=O)OC[S] + [CH2]c1ccc([N+](=O)[O-])cc1 | 62.7
C-C: [CH2]SCOC(C)=O + O=[N+]([O-])c1cc[c]cc1 | 99.0
C-H: [CH2]C(=O)OCSCc1ccc([N+](=O)[O-])cc1 + hydrogen atom, [H] | 99.3
C-H: CC(=O)O[CH]SCc1ccc([N+](=O)[O-])cc1 + hydrogen atom, [H] | 96.1
C-H: CC(=O)OCS[CH]c1ccc([N+](=O)[O-])cc1 + hydrogen atom, [H] | 84.1
C-H: CC(=O)OCSCc1[c]cc([N+](=O)[O-])cc1 + hydrogen atom, [H] | 114.2
C-H: CC(=O)OCSCc1c[c]c([N+](=O)[O-])cc1 + hydrogen atom, [H] | 115.4
C-N: CC(=O)OCSCc1cc[c]cc1 + O=[N+][O-] | 74.3

CC(=O)OCSCc1ccncc1

C-C: methyl radical, [CH3] + O=[C]OCSCc1ccncc1 | 95.1
C-O: acetyl radical, C[C]=O + [O]CSCc1ccncc1 | 98.2
C-O: CC([O])=O + [CH2]SCc1ccncc1 | 82.5
C-S: [CH2]OC(C)=O + [S]Cc1ccncc1 | 75.4
C-S: CC(=O)OC[S] + [CH2]c1ccncc1 | 63.9
C-C: [CH2]SCOC(C)=O + [c]1ccncc1 | 97.6
C-H: [CH2]C(=O)OCSCc1ccncc1 + hydrogen atom, [H] | 98.5
C-H: CC(=O)O[CH]SCc1ccncc1 + hydrogen atom, [H] | 95.9
C-H: CC(=O)OCS[CH]c1ccncc1 + hydrogen atom, [H] | 85.2
C-H: CC(=O)OCSCc1[c]cncc1 + hydrogen atom, [H] | 113.8
C-H: CC(=O)OCSCc1c[c]ncc1 + hydrogen atom, [H] | 107.2

CC(C)(C)CSCC(C)(C)C

C-C: methyl radical, [CH3] + C[C](C)CSCC(C)(C)C | 85.9
C-C: tert-butyl radical, C[C](C)C + [CH2]SCC(C)(C)C | 79.2
C-S: [CH2]C(C)(C)C + CC(C)(C)C[S] | 73.1
C-H: [CH2]C(C)(C)CSCC(C)(C)C + hydrogen atom, [H] | 102.2
C-H: CC(C)(C)[CH]SCC(C)(C)C + hydrogen atom, [H] | 92.9

CC(C)(C)CSCC1CC1

C-C: methyl radical, [CH3] + C[C](C)CSCC1CC1 | 85.9
C-C: tert-butyl radical, C[C](C)C + [CH2]SCC1CC1 | 79.2
C-S: [CH2]C(C)(C)C + [S]CC1CC1 | 73.9
C-S: CC(C)(C)C[S] + [CH2]C1CC1 | 69.8
C-C: [CH2]SCC(C)(C)C + [CH]1CC1 | 90.8
C-H: [CH2]C(C)(C)CSCC1CC1 + hydrogen atom, [H] | 102.5
C-H: CC(C)(C)[CH]SCC1CC1 + hydrogen atom, [H] | 93.0
C-H: CC(C)(C)CS[CH]C1CC1 + hydrogen atom, [H] | 91.1
C-H: CC(C)(C)CSC[C]1CC1 + hydrogen atom, [H] | 106.5
C-H: CC(C)(C)CSCC1[CH]C1 + hydrogen atom, [H] | 108.3

CC(C)(C)CSCCN

C-C: methyl radical, [CH3] + C[C](C)CSCCN | 85.4
C-C: tert-butyl radical, C[C](C)C + [CH2]SCCN | 79.4
C-S: [CH2]C(C)(C)C + NCC[S] | 73.8
C-S: CC(C)(C)C[S] + [CH2]CN | 73.6
C-C: [CH2]SCC(C)(C)C + [CH2]N | 75.4
C-N: [CH2]CSCC(C)(C)C + amino radical, [NH2] | 85.6
C-H: [CH2]C(C)(C)CSCCN + hydrogen atom, [H] | 102.2
C-H: CC(C)(C)[CH]SCCN + hydrogen atom, [H] | 92.9
C-H: CC(C)(C)CS[CH]CN + hydrogen atom, [H] | 93.1
C-H: CC(C)(C)CSC[CH]N + hydrogen atom, [H] | 89.7
N-H: CC(C)(C)CSCC[NH] + hydrogen atom, [H] | 100.4

CC(C)(C)CSCCO

C-C: methyl radical, [CH3] + C[C](C)CSCCO | 85.4
C-C: tert-butyl radical, C[C](C)C + [CH2]SCCO | 79.5
C-S: [CH2]C(C)(C)C + OCC[S] | 74.4
C-S: CC(C)(C)C[S] + [CH2]CO | 74.5
C-C: [CH2]SCC(C)(C)C + [CH2]O | 80.6
C-O: [CH2]CSCC(C)(C)C + hydroxyl radical, [OH] | 95.1
C-H: [CH2]C(C)(C)CSCCO + hydrogen atom, [H] | 102.3
C-H: CC(C)(C)[CH]SCCO + hydrogen atom, [H] | 93.2
C-H: CC(C)(C)CS[CH]CO + hydrogen atom, [H] | 93.9
C-H: CC(C)(C)CSC[CH]O + hydrogen atom, [H] | 93.2
O-H: CC(C)(C)CSCC[O] + hydrogen atom, [H] | 106.9

CC(C)(C)CSCCl

C-C: methyl radical, [CH3] + C[C](C)CSCCl | 85.1
C-C: tert-butyl radical, C[C](C)C + [CH2]SCCl | 80.8
C-S: [CH2]C(C)(C)C + [S]CCl | 75.9
C-S: CC(C)(C)C[S] + [CH2]Cl | 70.5
C-Cl: [CH2]SCC(C)(C)C + chlorine atom, [Cl] | 76.0
C-H: [CH2]C(C)(C)CSCCl + hydrogen atom, [H] | 102.1
C-H: CC(C)(C)[CH]SCCl + hydrogen atom, [H] | 94.2
C-H: CC(C)(C)CS[CH]Cl + hydrogen atom, [H] | 92.0